Isomers of C11H7N3 (computed, gas phase, 298.15 K, ±0.03 eV):

| isomer | enthalpy above the lowest of these (eV) |
| --- | --- |
| c1ccc2c(c1)ncc1cnncc12 | 1.083 |
| c1ccc2nc3ccnnc3cc2c1 | 1.289 |
| c1ccc2c(c1)nnc1cccnc12 | 0.989 |
| c1ccc2c(c1)cnc1cncnc12 | 0.000 |
| c1ccc2c(c1)ncc1nccnc12 | 0.198 |